Computed effects of one substituent (gas phase, 298.15 K, from a machine-learned potential, ±0.9 kcal/mol):

Hydrolysis of the C(=O)-N bond with O

| substituent | molecule | product | reaction enthalpy (kcal/mol) |
| --- | --- | --- | --- |
| phenyl | O=C(Cc1ccccc1)Nc1cccc(CO)c1 | Nc1cccc(CO)c1 + O=C(O)Cc1ccccc1 | 4.3 |
| methoxycarbonyl | COC(=O)CC(=O)Nc1cccc(CO)c1 | COC(=O)CC(=O)O + Nc1cccc(CO)c1 | 5.1 |
| vinyl | C=CCC(=O)Nc1cccc(CO)c1 | C=CCC(=O)O + Nc1cccc(CO)c1 | 3.1 |
| hydroxymethyl | O=C(CCO)Nc1cccc(CO)c1 | Nc1cccc(CO)c1 + O=C(O)CCO | 2.3 |
| H | CC(=O)Nc1cccc(CO)c1 | CC(=O)O + Nc1cccc(CO)c1 | 1.4 |
| isopropyl | CC(C)CC(=O)Nc1cccc(CO)c1 | CC(C)CC(=O)O + Nc1cccc(CO)c1 | 2.0 |
| amino | NCC(=O)Nc1cccc(CO)c1 | NCC(=O)O + Nc1cccc(CO)c1 | 4.2 |
| formyl | O=CCC(=O)Nc1cccc(CO)c1 | Nc1cccc(CO)c1 + O=CCC(=O)O | 4.6 |
| cyano | N#CCC(=O)Nc1cccc(CO)c1 | N#CCC(=O)O + Nc1cccc(CO)c1 | 5.4 |
| cyclopropyl | O=C(CC1CC1)Nc1cccc(CO)c1 | Nc1cccc(CO)c1 + O=C(O)CC1CC1 | 2.9 |
| chloro | O=C(CCl)Nc1cccc(CO)c1 | Nc1cccc(CO)c1 + O=C(O)CCl | 5.9 |
| methoxy | COCC(=O)Nc1cccc(CO)c1 | COCC(=O)O + Nc1cccc(CO)c1 | 6.0 |
| acetoxy | CC(=O)OCC(=O)Nc1cccc(CO)c1 | CC(=O)OCC(=O)O + Nc1cccc(CO)c1 | 3.7 |
| hydroxy | O=C(CO)Nc1cccc(CO)c1 | Nc1cccc(CO)c1 + O=C(O)CO | 2.8 |
| mercapto | O=C(CS)Nc1cccc(CO)c1 | Nc1cccc(CO)c1 + O=C(O)CS | 4.7 |
| nitro | O=C(C[N+](=O)[O-])Nc1cccc(CO)c1 | Nc1cccc(CO)c1 + O=C(O)C[N+](=O)[O-] | 5.5 |
| fluoro | O=C(CF)Nc1cccc(CO)c1 | Nc1cccc(CO)c1 + O=C(O)CF | 6.3 |
| dimethylamino | CN(C)CC(=O)Nc1cccc(CO)c1 | CN(C)CC(=O)O + Nc1cccc(CO)c1 | 5.3 |
| ethynyl | C#CCC(=O)Nc1cccc(CO)c1 | C#CCC(=O)O + Nc1cccc(CO)c1 | 5.5 |
| aminomethyl | NCCC(=O)Nc1cccc(CO)c1 | NCCC(=O)O + Nc1cccc(CO)c1 | 3.6 |

Oxidation of the sulfur atom with hydrogen peroxide with OO

| substituent | molecule | product | reaction enthalpy (kcal/mol) |
| --- | --- | --- | --- |
| trifluoromethoxy | N#Cc1ccc(CC(=O)SCOC(F)(F)F)cc1 | N#Cc1ccc(CC(=O)S(=O)COC(F)(F)F)cc1 + O | -39.9 |
| fluoro | N#Cc1ccc(CC(=O)SCF)cc1 | N#Cc1ccc(CC(=O)S(=O)CF)cc1 + O | -39.3 |
| hydroxymethyl | N#Cc1ccc(CC(=O)SCCO)cc1 | N#Cc1ccc(CC(=O)S(=O)CCO)cc1 + O | -42.3 |
| H | CSC(=O)Cc1ccc(C#N)cc1 | CS(=O)C(=O)Cc1ccc(C#N)cc1 + O | -41.8 |
| hydroxy | N#Cc1ccc(CC(=O)SCO)cc1 | N#Cc1ccc(CC(=O)S(=O)CO)cc1 + O | -40.6 |
| carboxymethyl | N#Cc1ccc(CC(=O)SCCC(=O)O)cc1 | N#Cc1ccc(CC(=O)S(=O)CCC(=O)O)cc1 + O | -41.6 |